Isomers of C10H12O2, calculated (gas phase, 298.15 K, ±0.2 kcal/mol)

{"isomer": "COC/C=C/c1cccc(O)c1", "relative_enthalpy_kcal_per_mol": 0.0}
{"isomer": "COC/C=C\\c1cccc(O)c1", "relative_enthalpy_kcal_per_mol": 1.5}